Computed effects of one substituent (isolated molecules, 298.15 K, machine-learned potential, ±0.6 kcal/mol)

Bond dissociation enthalpy

{"substituent": "chloromethyl", "molecule": "C#CCCC(CN)CCl", "product": "C#CCCC(C[NH])CCl + [H]", "bond_dissociation_enthalpy_kcal_per_mol": 98.9}
{"substituent": "H", "molecule": "C#CCCCCN", "product": "C#CCCCC[NH] + [H]", "bond_dissociation_enthalpy_kcal_per_mol": 99.5}
{"substituent": "isopropyl", "molecule": "C#CCCC(CN)C(C)C", "product": "C#CCCC(C[NH])C(C)C + [H]", "bond_dissociation_enthalpy_kcal_per_mol": 99.8}
{"substituent": "propynyl", "molecule": "C#CCCC(C#CC)CN", "product": "C#CCCC(C#CC)C[NH] + [H]", "bond_dissociation_enthalpy_kcal_per_mol": 99.9}
{"substituent": "isopropenyl", "molecule": "C#CCCC(CN)C(=C)C", "product": "C#CCCC(C[NH])C(=C)C + [H]", "bond_dissociation_enthalpy_kcal_per_mol": 100.4}
{"substituent": "hydroxy", "molecule": "C#CCCC(O)CN", "product": "C#CCCC(O)C[NH] + [H]", "bond_dissociation_enthalpy_kcal_per_mol": 100.4}
{"substituent": "2-hydroxyethyl", "molecule": "C#CCCC(CN)CCO", "product": "C#CCCC(C[NH])CCO + [H]", "bond_dissociation_enthalpy_kcal_per_mol": 100.4}
{"substituent": "phenoxy", "molecule": "C#CCCC(CN)Oc1ccccc1", "product": "C#CCCC(C[NH])Oc1ccccc1 + [H]", "bond_dissociation_enthalpy_kcal_per_mol": 100.5}
{"substituent": "4-cyanophenyl", "molecule": "C#CCCC(CN)c1ccc(C#N)cc1", "product": "C#CCCC(C[NH])c1ccc(C#N)cc1 + [H]", "bond_dissociation_enthalpy_kcal_per_mol": 100.6}

{"substituent": "2-thienyl", "molecule": "CC(=O)CC(O)c1cccs1", "product": "CC(=O)C[CH]c1cccs1 + [OH]", "bond_dissociation_enthalpy_kcal_per_mol": 82.7}
{"substituent": "propynyl", "molecule": "CC#CC(O)CC(C)=O", "product": "CC#C[CH]CC(C)=O + [OH]", "bond_dissociation_enthalpy_kcal_per_mol": 83.9}
{"substituent": "ethynyl", "molecule": "C#CC(O)CC(C)=O", "product": "C#C[CH]CC(C)=O + [OH]", "bond_dissociation_enthalpy_kcal_per_mol": 84.0}
{"substituent": "4-methylphenyl", "molecule": "CC(=O)CC(O)c1ccc(C)cc1", "product": "CC(=O)C[CH]c1ccc(C)cc1 + [OH]", "bond_dissociation_enthalpy_kcal_per_mol": 85.5}
{"substituent": "4-fluorophenyl", "molecule": "CC(=O)CC(O)c1ccc(F)cc1", "product": "CC(=O)C[CH]c1ccc(F)cc1 + [OH]", "bond_dissociation_enthalpy_kcal_per_mol": 86.5}
{"substituent": "silyl", "molecule": "CC(=O)CC(O)[SiH3]", "product": "CC(=O)C[CH][SiH3] + [OH]", "bond_dissociation_enthalpy_kcal_per_mol": 90.4}
{"substituent": "dihydroxyboryl", "molecule": "CC(=O)CC(O)B(O)O", "product": "CC(=O)C[CH]B(O)O + [OH]", "bond_dissociation_enthalpy_kcal_per_mol": 90.6}
{"substituent": "carboxy", "molecule": "CC(=O)CC(O)C(=O)O", "product": "CC(=O)C[CH]C(=O)O + [OH]", "bond_dissociation_enthalpy_kcal_per_mol": 91.2}
{"substituent": "cyclopropyl", "molecule": "CC(=O)CC(O)C1CC1", "product": "CC(=O)C[CH]C1CC1 + [OH]", "bond_dissociation_enthalpy_kcal_per_mol": 95.6}
{"substituent": "H", "molecule": "CC(=O)CCO", "product": "[CH2]CC(C)=O + [OH]", "bond_dissociation_enthalpy_kcal_per_mol": 96.3}
{"substituent": "trifluoromethyl", "molecule": "CC(=O)CC(O)C(F)(F)F", "product": "CC(=O)C[CH]C(F)(F)F + [OH]", "bond_dissociation_enthalpy_kcal_per_mol": 96.7}
{"substituent": "fluoromethyl", "molecule": "CC(=O)CC(O)CF", "product": "CC(=O)C[CH]CF + [OH]", "bond_dissociation_enthalpy_kcal_per_mol": 97.5}
{"substituent": "methylsulfonyl", "molecule": "CC(=O)CC(O)S(C)(=O)=O", "product": "CC(=O)C[CH]S(C)(=O)=O + [OH]", "bond_dissociation_enthalpy_kcal_per_mol": 97.7}
{"substituent": "benzyl", "molecule": "CC(=O)CC(O)Cc1ccccc1", "product": "CC(=O)C[CH]Cc1ccccc1 + [OH]", "bond_dissociation_enthalpy_kcal_per_mol": 97.8}
{"substituent": "tert-butyl", "molecule": "CC(=O)CC(O)C(C)(C)C", "product": "CC(=O)C[CH]C(C)(C)C + [OH]", "bond_dissociation_enthalpy_kcal_per_mol": 98.0}
{"substituent": "carboxymethyl", "molecule": "CC(=O)CC(O)CC(=O)O", "product": "CC(=O)C[CH]CC(=O)O + [OH]", "bond_dissociation_enthalpy_kcal_per_mol": 98.2}
{"substituent": "cyanomethyl", "molecule": "CC(=O)CC(O)CC#N", "product": "CC(=O)C[CH]CC#N + [OH]", "bond_dissociation_enthalpy_kcal_per_mol": 98.4}
{"substituent": "allyl", "molecule": "C=CCC(O)CC(C)=O", "product": "C=CC[CH]CC(C)=O + [OH]", "bond_dissociation_enthalpy_kcal_per_mol": 98.5}
{"substituent": "bromo", "molecule": "CC(=O)CC(O)Br", "product": "CC(=O)C[CH]Br + [OH]", "bond_dissociation_enthalpy_kcal_per_mol": 99.2}
{"substituent": "phenoxy", "molecule": "CC(=O)CC(O)Oc1ccccc1", "product": "CC(=O)C[CH]Oc1ccccc1 + [OH]", "bond_dissociation_enthalpy_kcal_per_mol": 101.0}

Hydrolysis of the C(=O)-N bond with O

{"substituent": "methylsulfonyl", "molecule": "CC(=O)CC(=O)Nc1cccc(S(C)(=O)=O)c1", "product": "CC(=O)CC(=O)O + CS(=O)(=O)c1cccc(N)c1", "reaction_enthalpy_kcal_per_mol": 4.4}
{"substituent": "nitro", "molecule": "CC(=O)CC(=O)Nc1cccc([N+](=O)[O-])c1", "product": "CC(=O)CC(=O)O + Nc1cccc([N+](=O)[O-])c1", "reaction_enthalpy_kcal_per_mol": 4.5}
{"substituent": "cyano", "molecule": "CC(=O)CC(=O)Nc1cccc(C#N)c1", "product": "CC(=O)CC(=O)O + N#Cc1cccc(N)c1", "reaction_enthalpy_kcal_per_mol": 4.5}
{"substituent": "chloro", "molecule": "CC(=O)CC(=O)Nc1cccc(Cl)c1", "product": "CC(=O)CC(=O)O + Nc1cccc(Cl)c1", "reaction_enthalpy_kcal_per_mol": 4.6}
{"substituent": "bromo", "molecule": "CC(=O)CC(=O)Nc1cccc(Br)c1", "product": "CC(=O)CC(=O)O + Nc1cccc(Br)c1", "reaction_enthalpy_kcal_per_mol": 4.6}
{"substituent": "trifluoromethyl", "molecule": "CC(=O)CC(=O)Nc1cccc(C(F)(F)F)c1", "product": "CC(=O)CC(=O)O + Nc1cccc(C(F)(F)F)c1", "reaction_enthalpy_kcal_per_mol": 4.6}
{"substituent": "formyl", "molecule": "CC(=O)CC(=O)Nc1cccc(C=O)c1", "product": "CC(=O)CC(=O)O + Nc1cccc(C=O)c1", "reaction_enthalpy_kcal_per_mol": 4.6}
{"substituent": "carboxy", "molecule": "CC(=O)CC(=O)Nc1cccc(C(=O)O)c1", "product": "CC(=O)CC(=O)O + Nc1cccc(C(=O)O)c1", "reaction_enthalpy_kcal_per_mol": 4.8}
{"substituent": "acetoxy", "molecule": "CC(=O)CC(=O)Nc1cccc(OC(C)=O)c1", "product": "CC(=O)CC(=O)O + CC(=O)Oc1cccc(N)c1", "reaction_enthalpy_kcal_per_mol": 4.8}
{"substituent": "hydroxymethyl", "molecule": "CC(=O)CC(=O)Nc1cccc(CO)c1", "product": "CC(=O)CC(=O)O + Nc1cccc(CO)c1", "reaction_enthalpy_kcal_per_mol": 5.0}
{"substituent": "H", "molecule": "CC(=O)CC(=O)Nc1ccccc1", "product": "CC(=O)CC(=O)O + Nc1ccccc1", "reaction_enthalpy_kcal_per_mol": 5.0}
{"substituent": "acetyl", "molecule": "CC(=O)CC(=O)Nc1cccc(C(C)=O)c1", "product": "CC(=O)CC(=O)O + CC(=O)c1cccc(N)c1", "reaction_enthalpy_kcal_per_mol": 5.0}
{"substituent": "mercapto", "molecule": "CC(=O)CC(=O)Nc1cccc(S)c1", "product": "CC(=O)CC(=O)O + Nc1cccc(S)c1", "reaction_enthalpy_kcal_per_mol": 5.1}
{"substituent": "ethyl", "molecule": "CCc1cccc(NC(=O)CC(C)=O)c1", "product": "CC(=O)CC(=O)O + CCc1cccc(N)c1", "reaction_enthalpy_kcal_per_mol": 5.2}
{"substituent": "vinyl", "molecule": "C=Cc1cccc(NC(=O)CC(C)=O)c1", "product": "C=Cc1cccc(N)c1 + CC(=O)CC(=O)O", "reaction_enthalpy_kcal_per_mol": 5.3}
{"substituent": "tert-butyl", "molecule": "CC(=O)CC(=O)Nc1cccc(C(C)(C)C)c1", "product": "CC(=O)CC(=O)O + CC(C)(C)c1cccc(N)c1", "reaction_enthalpy_kcal_per_mol": 5.3}
{"substituent": "amino", "molecule": "CC(=O)CC(=O)Nc1cccc(N)c1", "product": "CC(=O)CC(=O)O + Nc1cccc(N)c1", "reaction_enthalpy_kcal_per_mol": 5.4}
{"substituent": "cyclopropyl", "molecule": "CC(=O)CC(=O)Nc1cccc(C2CC2)c1", "product": "CC(=O)CC(=O)O + Nc1cccc(C2CC2)c1", "reaction_enthalpy_kcal_per_mol": 5.5}
{"substituent": "dimethylamino", "molecule": "CC(=O)CC(=O)Nc1cccc(N(C)C)c1", "product": "CC(=O)CC(=O)O + CN(C)c1cccc(N)c1", "reaction_enthalpy_kcal_per_mol": 5.7}
{"substituent": "methylthio", "molecule": "CSc1cccc(NC(=O)CC(C)=O)c1", "product": "CC(=O)CC(=O)O + CSc1cccc(N)c1", "reaction_enthalpy_kcal_per_mol": 6.5}